Calculated enthalpies of isomers (gas phase, 298.15 K)

C11H23NOSSi (±1 kJ/mol)

isomer: ΔH relative to the lowest isomer listed (kJ/mol)
C[Si](C)(C)ON[C@@H]1C[C@H]2CCC[C@@H]2CS1: 0
C[Si](C)(C)ON[C@@H]1C[C@@H]2CCC[C@@H]2CS1: 13
C[Si](C)(C)ON[C@@H]1C[C@@H]2CCC[C@H]2CS1: 9
C[Si](C)(C)ON[C@@H]1C[C@H]2CCC[C@H]2CS1: 7

C11H12O2S (±1 kJ/mol)

COC(=O)/C=C\c1cccc(SC)c1: 18
COC(=O)/C=C/c1cccc(SC)c1: 0

C18H17F2N3O (±4 kJ/mol)

NC[C@@H]1CCc2cc(C#Cc3ccnnc3)cc(O)c2[C@H]1C(F)F: 229
CN(C)c1cc2c[nH]cc2cc1C(=O)NC(F)(F)c1ccccc1: 0

C10H12S2 (±0.9 kJ/mol)

CS[C@@H]1C[C@H]1/C=C/c1cccs1: 0
CS[C@@H]1C[C@@H]1/C=C/c1cccs1: 0
CS[C@@H]1C[C@@H]1/C=C\c1cccs1: 6
CS[C@@H]1C[C@H]1/C=C\c1cccs1: 5

C8H11NO2 (±0.9 kJ/mol)

COC[N@@]1C[C@H]1c1ccco1: 7
COC[N@@]1C[C@@H]1c1ccco1: 0

C12H15NO2 (±1 kJ/mol)

Nc1ccc([C@@H]2CC[C@H]2CC(=O)O)cc1: 0
Nc1ccc([C@@H]2CC[C@@H]2CC(=O)O)cc1: 2